Conformers (calculated, isolated molecules, atoms numbered as in the SMILES, hydrogens last, from a machine-learned potential, ±0.1 kcal/mol)

**CC(=O)NCNS(=O)(=O)CO**

{"conformer": "1", "shape": "C1-C2-N4-C5 -176°; C2-N4-C5-N6 65°; N4-C5-N6-S7 82°; C5-N6-S7-O8 180°; N6-S7-C10-O11 75°; hydrogen bond N4-H···O11 2.26 Å", "delta_e_kcal_per_mol": 0.00}
{"conformer": "2", "shape": "C1-C2-N4-C5 -175°; C2-N4-C5-N6 64°; N4-C5-N6-S7 82°; C5-N6-S7-O8 47°; N6-S7-C10-O11 75°; hydrogen bond N4-H···O11 2.26 Å", "delta_e_kcal_per_mol": 0.04}
{"conformer": "3", "shape": "C1-C2-N4-C5 -170°; C2-N4-C5-N6 64°; N4-C5-N6-S7 72°; C5-N6-S7-O8 -6°; N6-S7-C10-O11 -67°", "delta_e_kcal_per_mol": 0.63}
{"conformer": "4", "shape": "C1-C2-N4-C5 174°; C2-N4-C5-N6 -65°; N4-C5-N6-S7 -69°; C5-N6-S7-O8 128°; N6-S7-C10-O11 -170°", "delta_e_kcal_per_mol": 2.26}

**CC[C@H]1CC1=O**

{"conformer": "1", "shape": "C1-C2-C3-C4 81°", "delta_e_kcal_per_mol": 0.00}
{"conformer": "2", "shape": "C1-C2-C3-C4 -154°", "delta_e_kcal_per_mol": 0.04}
{"conformer": "3", "shape": "C1-C2-C3-C4 -42°", "delta_e_kcal_per_mol": 0.76}

**COc1cncc(C(=O)OC2CCCCC2)c1**

{"conformer": "1", "shape": "C1-O2-C3-C4 179°; C6-C7-C8-O9 179°; C7-C8-O10-C11 180°; C8-O10-C11-C12 -157°; O10 on C11 equatorial", "delta_e_kcal_per_mol": 0.00}
{"conformer": "2", "shape": "C1-O2-C3-C4 179°; C6-C7-C8-O9 180°; C7-C8-O10-C11 -179°; C8-O10-C11-C12 81°; O10 on C11 axial", "delta_e_kcal_per_mol": 0.25}
{"conformer": "3", "shape": "C1-O2-C3-C4 180°; C6-C7-C8-O9 0°; C7-C8-O10-C11 -179°; C8-O10-C11-C12 -157°; O10 on C11 equatorial", "delta_e_kcal_per_mol": 0.64}
{"conformer": "4", "shape": "C1-O2-C3-C4 0°; C6-C7-C8-O9 179°; C7-C8-O10-C11 179°; C8-O10-C11-C12 -82°; O10 on C11 equatorial", "delta_e_kcal_per_mol": 0.77}
{"conformer": "5", "shape": "C1-O2-C3-C4 0°; C6-C7-C8-O9 0°; C7-C8-O10-C11 -179°; C8-O10-C11-C12 82°; O10 on C11 equatorial", "delta_e_kcal_per_mol": 0.96}

**N[C@]1(C(F)(F)NO/C=N/O)Cc2c(/C=N/O)[nH]c(F)c2CS1**

{"conformer": "1", "shape": "H23-N1-C2-C3 -65°; N1-C2-C3-F4 -70°; C2-C3-N6-O7 80°; C3-N6-O7-C8 -119°; N6-O7-C8-N9 3°; hydrogen bond N1-H···N9 2.24 Å", "delta_e_kcal_per_mol": 0.00}
{"conformer": "2", "shape": "H23-N1-C2-C3 64°; N1-C2-C3-F4 -60°; C2-C3-N6-O7 -77°; C3-N6-O7-C8 -105°; N6-O7-C8-N9 -3°; hydrogen bond N6-H···N9 2.04 Å", "delta_e_kcal_per_mol": 1.32}
{"conformer": "3", "shape": "H23-N1-C2-C3 67°; N1-C2-C3-F4 54°; C2-C3-N6-O7 75°; C3-N6-O7-C8 106°; N6-O7-C8-N9 2°; hydrogen bond N6-H···N9 2.04 Å", "delta_e_kcal_per_mol": 1.32}
{"conformer": "4", "shape": "H23-N1-C2-C3 -65°; N1-C2-C3-F4 60°; C2-C3-N6-O7 -169°; C3-N6-O7-C8 106°; N6-O7-C8-N9 2°; hydrogen bond N6-H···N9 2.03 Å", "delta_e_kcal_per_mol": 1.77}
{"conformer": "5", "shape": "H23-N1-C2-C3 53°; N1-C2-C3-F4 54°; C2-C3-N6-O7 -177°; C3-N6-O7-C8 -113°; N6-O7-C8-N9 -180°", "delta_e_kcal_per_mol": 1.93}

**N[C@]1(C(F)(F)NO/C=N/O)Cc2c(/C=N\O)[nH]c(F)c2CS1**

{"conformer": "1", "shape": "H23-N1-C2-C3 71°; N1-C2-C3-F4 -62°; C2-C3-N6-O7 179°; C3-N6-O7-C8 -109°; N6-O7-C8-N9 -2°; hydrogen bond N6-H···N9 2.02 Å; hydrogen bond N17-H···O16 2.06 Å", "delta_e_kcal_per_mol": 0.00}
{"conformer": "2", "shape": "H23-N1-C2-C3 169°; N1-C2-C3-F4 66°; C2-C3-N6-O7 173°; C3-N6-O7-C8 110°; N6-O7-C8-N9 -172°; hydrogen bond N17-H···O16 2.05 Å", "delta_e_kcal_per_mol": 1.19}
{"conformer": "3", "shape": "H23-N1-C2-C3 -54°; N1-C2-C3-F4 51°; C2-C3-N6-O7 -174°; C3-N6-O7-C8 -111°; N6-O7-C8-N9 169°; hydrogen bond N17-H···O16 2.05 Å", "delta_e_kcal_per_mol": 1.40}
{"conformer": "4", "shape": "H23-N1-C2-C3 167°; N1-C2-C3-F4 174°; C2-C3-N6-O7 81°; C3-N6-O7-C8 -120°; N6-O7-C8-N9 -3°; hydrogen bond N17-H···O16 2.06 Å", "delta_e_kcal_per_mol": 1.88}
{"conformer": "5", "shape": "H23-N1-C2-C3 -164°; N1-C2-C3-F4 -179°; C2-C3-N6-O7 -173°; C3-N6-O7-C8 -111°; N6-O7-C8-N9 173°; hydrogen bond N17-H···O16 2.06 Å", "delta_e_kcal_per_mol": 2.24}

**C=CC[Si](C)(C)[C@H]1CC[C@H](NC)C1**

{"conformer": "1", "shape": "C1-C2-C3-Si4 103°; C2-C3-Si4-C5 172°; C3-Si4-C7-C8 61°; C9-C10-N11-C12 77°", "delta_e_kcal_per_mol": 0.00}
{"conformer": "2", "shape": "C1-C2-C3-Si4 102°; C2-C3-Si4-C5 -66°; C3-Si4-C7-C8 -178°; C9-C10-N11-C12 76°", "delta_e_kcal_per_mol": 0.16}
{"conformer": "3", "shape": "C1-C2-C3-Si4 -102°; C2-C3-Si4-C5 -53°; C3-Si4-C7-C8 -55°; C9-C10-N11-C12 76°", "delta_e_kcal_per_mol": 0.19}
{"conformer": "4", "shape": "C1-C2-C3-Si4 -103°; C2-C3-Si4-C5 180°; C3-Si4-C7-C8 68°; C9-C10-N11-C12 172°", "delta_e_kcal_per_mol": 0.20}
{"conformer": "5", "shape": "C1-C2-C3-Si4 -113°; C2-C3-Si4-C5 178°; C3-Si4-C7-C8 -70°; C9-C10-N11-C12 77°", "delta_e_kcal_per_mol": 0.20}